## Enthalpies of homolysis of COC(=O)COCOC(C)=O (calculated, isolated molecules, 298.15 K, ±0.5 kcal/mol)

bond: radicals formed; enthalpy of homolysis (kcal/mol)
C-H: COC(=O)CO[CH]OC(C)=O + [H] (hydrogen atom); 100.1
C-H: [CH2]OC(=O)COCOC(C)=O + [H] (hydrogen atom); 99.7
C-O: C[O] (methoxy radical) + CC(=O)OCOC[C]=O; 99.6
C-H: [CH2]C(=O)OCOCC(=O)OC + [H] (hydrogen atom); 98.7
C-O: COC(=O)COC[O] + C[C]=O (acetyl radical); 96.1
C-C: COC(=O)COCO[C]=O + [CH3] (methyl radical); 94.7
C-O: COC(=O)C[O] + [CH2]OC(C)=O; 91.1
C-O: [CH2]OCC(=O)OC + CC([O])=O; 90.9
C-H: COC(=O)[CH]OCOC(C)=O + [H] (hydrogen atom); 90.9
C-C: CO[C]=O + [CH2]OCOC(C)=O; 89.7
C-O: [CH3] (methyl radical) + CC(=O)OCOCC([O])=O; 89.0
C-O: [CH2]C(=O)OC + CC(=O)OC[O]; 78.9